Geometry, calculated (gas phase, Å, at the energy minimum):

12
C3H6BrFS
C 1.070 0.481 -0.751
H -1.440 -2.178 -0.316
H -1.372 -0.381 1.557
H -1.392 0.996 0.468
H 0.844 -1.086 0.623
H 0.671 0.004 -1.641
F 2.425 0.325 -0.736
C 0.489 -0.057 0.531
S -1.852 -0.971 -0.721
C -1.029 -0.023 0.590
H 0.904 0.514 1.363
Br 0.682 2.376 -0.967

Structure: F[C@H](Br)CCS

21
C7H10BrF3
C 0.363 0.567 0.484
C 2.516 1.577 1.290
H 2.305 0.442 -0.462
H -1.823 -1.748 -2.214
Br -0.895 1.576 -1.884
H 0.176 -0.577 -1.338
H -2.180 -2.524 0.775
C 1.706 1.163 0.095
C -1.687 -0.644 -0.308
H 0.520 -0.291 1.142
F 2.756 0.548 2.118
C -1.592 -2.123 -0.036
H -0.631 -2.596 -0.178
C -0.435 0.066 -0.705
H -2.355 -0.070 0.320
F 1.899 2.522 2.011
F 3.705 2.070 0.925
C -2.309 -1.618 -1.258
H -3.385 -1.683 -1.281
H 1.575 2.045 -0.529
H -0.231 1.297 1.034

Structure: FC(F)(F)CC[C@H](Br)C1CC1